## Calculated isomers (gas phase, 298.15 K)

### C12H19F3N2O (±0.3 kcal/mol)

isomer: ΔH relative to the lowest isomer listed (kcal/mol)
N[C@H]1C[C@@H](C(F)(F)F)[C@H]2[C@H]3CN[C@H]3[C@@]2(CCO)C1: 4.0
N[C@H]1C[C@@H](C(F)(F)F)[C@H]2[C@H]3CN[C@H]3[C@]2(CCO)C1: 20.3
N[C@H]1C[C@H](C(F)(F)F)[C@H]2[C@@H]3CN[C@@H]3[C@]2(CCO)C1: 11.5
N[C@H]1C[C@H](C(F)(F)F)[C@@H]2[C@H]3CN[C@H]3[C@]2(CCO)C1: 0.0

### C7H14N2O (±0.5 kcal/mol)

CC(=O)C[C@H]1CCNCN1: 11.1
CC(=O)N/C=C\CN(C)C: 13.5
C/N=C(/CC(N)=O)C(C)C: 0.0
NC[C@H]1CCC[C@@H](C=O)N1: 12.2
CC(=O)C[C@H]1CC[C@H]1NN: 43.0
NCNC(=O)CC1CCC1: 12.2
CC[C@H]1C(=O)N[C@@H]1N(C)C: 17.9
C1CC[C@H]2NCN[C@H]2OC1: 19.8
NC(=O)C[C@H](N)CC1CC1: 8.3
CCC/N=C/CNC(C)=O: 3.7
CO[C@](N)(C#N)CC(C)C: 18.9
CC(=O)C1CCN(N)CC1: 25.8

### C9H8F3NO2 (±0.7 kcal/mol)

NCc1cc(C(=O)O)cc(C(F)(F)F)c1: 0.0
NC(=O)c1cccc(COC(F)(F)F)c1: 1.9
Nc1ccccc1C(=O)COC(F)(F)F: 13.9
NC(=O)COc1cccc(C(F)(F)F)c1: 9.8

### C9H10N2OSi (±0.6 kcal/mol)

[SiH3]c1cc(Oc2ccccc2)n[nH]1: 0.0
Nc1ccc(-c2cc([SiH3])no2)cc1: 4.3
[SiH3]c1cc(Oc2ccccc2)[nH]n1: 2.5

### C6H7NO2S (±0.5 kcal/mol)

C#CCNS(=O)(=O)CC#C: 98.1
C[S@](=O)n1ccc(=O)cc1: 34.9
N[C@H](C(=O)O)c1cccs1: 0.6
C=C[C@H]1C(=O)NC(=O)[C@@H]1S: 0.0
O=C(O)CNc1cccs1: 5.1
N#CCC(=O)CCC(=O)S: 10.2
CS[C@H]1C[C@H](C#N)OC1=O: 13.5
CS[C@H]1C[C@H](C#N)C(=O)O1: 11.0

### C16H17F (±0.3 kcal/mol)

Fc1ccc([C@@H]2C=C[C@@H](C3CCC3)C=C2)cc1: 0.1
Fc1ccc([C@@H]2C=C[C@H](C3CCC3)C=C2)cc1: 0.0

### C10H20O2S (±0.2 kcal/mol)

CC(C)(C)[C@H]1CCC[C@@H]1S(C)(=O)=O: 0.0
CC(C)(C)[C@H]1CCC[C@H]1S(C)(=O)=O: 6.0

### C5H8F2N2O2 (±0.5 kcal/mol)

CN(/C=C/C(F)F)C[N+](=O)[O-]: 105.9
NC(=O)CN(C=O)CC(F)F: 10.4
CC(=O)N[C@H](CC(F)F)N=O: 66.0
N=C(CC(N)=O)OCC(F)F: 20.0
CC(=O)NC/C(=N\O)C(F)F: 53.8
O=[N+]([O-])[C@H]1C[C@H](F)C[C@@H](F)N1: 81.8
N[C@H](C=O)C(=O)NCC(F)F: 21.8
NC(=O)CC(=O)NCC(F)F: 0.0
CN(/C=C/[N+](=O)[O-])CC(F)F: 105.4
CC(=O)N(O)[C@H]1C[N@]1C(F)F: 80.0